# Geometry (calculated, isolated molecules, Å, at the energy minimum)

31
C11H14N3O2P
H 2.284 1.894 3.471
N 2.780 -1.579 -0.694
C 0.761 2.473 2.112
C -0.082 0.634 0.668
O 3.973 -1.647 -1.441
C 0.820 -0.269 1.306
C -3.203 -1.295 -0.670
H -3.659 -2.091 -1.259
H -3.831 -0.405 -0.729
C -1.029 0.477 -0.354
H -2.674 0.527 -2.865
C -0.104 2.007 1.088
H -3.148 -1.623 0.367
P -1.499 -0.989 -1.289
H 0.744 3.509 2.422
H -2.281 -1.037 -3.572
C 1.611 1.574 2.687
H 0.609 -1.756 -0.045
H 3.757 -1.114 -2.208
N -1.591 1.719 -0.526
H -2.297 1.920 -1.211
H 3.835 -2.722 0.697
H -1.007 0.169 -3.370
O 1.938 -2.337 1.303
C -1.907 -0.248 -2.921
C 2.930 -2.209 0.397
C -1.059 2.649 0.311
N 0.748 -1.637 0.957
H 2.320 -0.473 2.786
H -1.379 3.675 0.287
C 1.641 0.205 2.292

Structure: CP(C)c1[nH]cc2cccc(NO/C=N/O)c12

27
C9H16OS
C 0.892 -0.772 -0.271
H -0.414 -1.595 2.097
H 1.685 3.547 -0.432
H 3.335 3.518 0.219
H -1.184 -0.987 -0.816
H -2.763 -0.137 0.779
H -1.486 2.752 -1.721
H -1.194 2.554 0.096
H 1.286 -1.013 -1.263
H 1.589 -1.191 0.460
H -2.477 -0.408 2.586
H 0.477 1.005 0.876
C -2.143 -0.543 1.567
C -0.929 2.287 -0.919
C 0.863 0.746 -0.111
H 0.297 1.152 -2.190
C -0.485 -1.420 -0.097
H 1.968 3.124 1.275
H 0.274 -3.381 0.349
H -1.601 -4.411 -0.518
H 0.086 -3.041 -1.381
C -1.017 -1.193 1.286
C 2.356 3.047 0.262
S 2.588 1.324 -0.201
O -1.674 -3.468 -0.368
C 0.042 1.409 -1.166
C -0.373 -2.906 -0.397

Structure: C=C[C@H](CO)C[C@H](C=C)SC

27
C9H16OS
C 0.462 0.887 -1.992
H 0.985 -2.465 1.679
H 1.178 0.229 -2.480
H -1.641 -1.042 2.656
H -0.452 1.453 -3.808
H 1.371 -0.978 -0.191
O 1.921 3.040 -0.630
H -1.124 0.647 2.400
H 0.021 -4.036 1.725
H 1.650 3.017 -1.552
C -0.752 -1.147 -0.086
C 0.535 -0.371 0.169
C 1.878 1.713 -0.142
S -2.254 -0.262 0.460
H -1.154 2.205 -2.270
H 2.732 1.133 -0.514
H -0.252 1.607 -0.134
C -0.424 1.555 -2.733
H -0.916 -1.218 -1.165
H -1.615 -3.136 0.195
C 0.577 1.000 -0.502
H 1.971 1.785 0.941
H -2.830 0.272 2.676
C 0.127 -3.031 1.344
H 0.683 -0.247 1.244
C -0.767 -2.530 0.491
C -1.910 -0.082 2.218

Structure: C=C[C@H](CO)C[C@@H](C=C)SC